## Molecules heated until they break, 1.5 ps at each temperature, computed

| SMILES | first breaks at (K) | bonds broken | pieces |
| --- | --- | --- | --- |
| N#COOBC12CC(c3cc(C45CC(BOOC#N)(C4)C5)c(C45CC(BOOC#N)(C4)C5)s3)(C1)C2 | 1000 | B–C, C–C and 3 O–O | C19H21B2O2S, 3 CNO and BHO |
| O=C(N[SiH2]c1ccccc1)C12C3C4C1C1(C(=O)N[SiH2]c5ccccc5)C4(C(=O)N[SiH2]c4ccccc4)C3(C(=O)N[SiH2]c3ccccc3)C21C(=O)N[SiH2]c1ccccc1 | 4000 | 2 C=O, C~C, 10 C–C, 4 C–H, C–N, C–Si, N–H, 3 N–Si and 4 Si–H | C6H7OSi, C6H7NSi, C6H6OSi, C6H6Si, C5H4NOSi and 10 other small pieces |
| Fc1ccc(PN(Pc2ccc(F)cc2)Pc2ccc(F)cc2)cc1 | 3200 | C–P, N–P and P–H | C6H5FNP2, C6H5FP, C6H4F and H |
| ONC(F)(F)C12CC3(C(F)(F)NO)CC(C(F)(F)NO)(C1)CC(C(F)(F)NO)(C2)C3 | 3200 | 2 C–F, 2 N–H and N–O | C14H17F6N4O3, 2 HF (hydrogen fluoride) and HO |